Enthalpies of isomers, calculated (isolated molecules, 298.15 K)

C9H17NO (±0.02 eV)

isomer: enthalpy above the lowest of these (eV)
CC#CC[C@@](N)(O)C(C)(C)C: 1.425
CC(C)CC(=O)/C=C/N(C)C: 0.863
N[C@@](O)(CC1CCC1)C1CC1: 1.740
CC(=O)N/C=C(\C)C(C)(C)C: 0.000
C#CC[C@@](N)(O)CC(C)(C)C: 1.701
CC(C)(C)CC(=O)/C=C/CN: 0.767
C#CCC[C@@](N)(O)C(C)(C)C: 1.693
CN(C)/C=C(\O)CC1CCC1: 1.903

C16H26N2O3S2 (±0.04 eV)

O=C(NCO[C@@]12CCCN[C@@H]1CCC2)[C@]12CCO[C@H]1SCSC2: 0.063
O=C(N[C@@H]1CCNCS1)[C@@H]1CCC[C@H]2CS[C@H]3OCC[C@H]3[C@@H]2O1: 0.000
CN(CS(=O)(=O)[C@@H]1CCC[C@H]2CCOCC[C@@H]2C1)c1ccns1: 1.128
CSc1cnoc1CN[C@@H]1CC[C@@H]2CC[C@H](S(C)(=O)=O)CC[C@H]21: 1.564
C#CN(C1CCC1)[C@@](CSC)(O[C@H]1CCC[C@@H]2C[C@@H]21)S(N)(=O)=O: 3.955

C11H19F2N3O3 (±0.013 eV)

CN(C)[C@@H]1[C@@H](NOCC(F)F)OCC[C@]1(C#N)CO: 0.067
CN(C)[C@@H]1[C@H](NOCC(F)F)OCC[C@@]1(C#N)CO: 0.182
CN(C)[C@@H]1[C@H](NOCC(F)F)OCC[C@]1(C#N)CO: 0.032
CN(C)[C@@H]1[C@@H](NOCC(F)F)OCC[C@@]1(C#N)CO: 0.000

C10H13N (±0.009 eV)

C#CC/C=C/N(C)CC#CC: 0.000
C#CC/C=C\N(C)CC#CC: 0.166

C11H14O3 (±0.03 eV)

COC(C=O)(Cc1ccccc1)OC: 1.368
CC(=O)[C@@H](O)[C@H](O)Cc1ccccc1: 0.097
COC[C@@H](O)C(=O)Cc1ccccc1: 0.852
COCC(=O)[C@@H](O)Cc1ccccc1: 0.925
COCC(=O)C[C@@H](O)c1ccccc1: 0.904
Cc1ccc([C@@H](O)C(=O)CCO)cc1: 0.268
O=C(CC1CCC1)[C@@H](O)c1ccco1: 1.789
O=C(CCc1ccccc1)CC(O)O: 0.000
COc1ccc(/C=C(\O)CCO)cc1: 1.095
C[C@@H](O)CC(=O)COc1ccccc1: 0.628
COc1ccc([C@@H](O)CC(C)=O)cc1: 0.595
O=C(Cc1ccco1)C[C@@H](O)C1CC1: 1.781

C14H25N (±0.03 eV)

C1CC[C@@H]2CCC[C@@H]3CNCC[C@@]23CC1: 0.244
C1CN[C@@H]2CCCC[C@@H]2[C@@H]2CCC[C@H]2C1: 0.319
C1CC[C@@H]2CCNC[C@]23CCCC[C@@H]3C1: 0.266
C1CC[C@@H]2[C@@H](C1)CC[C@@H]1CCNCC[C@H]12: 0.041
C1CC[C@@H]2CC[C@H]3CNCCC[C@@]23CC1: 0.489
C1CC[C@@H]2C[C@@H]3CCCN[C@H]3CC[C@H]2C1: 0.000

C12H16N4O3 (±0.013 eV)

C[C@@H]1CC[C@@H](C(=O)NC(=O)c2ccn[nH]2)[C@H]1C(N)=O: 0.083
C[C@@H]1CC[C@H](C(=O)NC(=O)c2ccn[nH]2)[C@H]1C(N)=O: 0.000
C[C@@H]1CC[C@@H](C(=O)NC(=O)c2ccn[nH]2)[C@@H]1C(N)=O: 0.069
C[C@@H]1CC[C@H](C(=O)NC(=O)c2ccn[nH]2)[C@@H]1C(N)=O: 0.214

C10H9F3O (±0.01 eV)

OC/C=C\c1cccc(C(F)(F)F)c1: 0.099
OC/C=C/c1cccc(C(F)(F)F)c1: 0.000